Proton affinities of O=[N+]([O-])CC=C=CCO (computed, isolated molecules, 298.15 K, ±0.5 kcal/mol)

ion formed,atom,proton affinity (kcal/mol)
O=[N+]([O-])CC=C=CC[OH2+],O,199.0